Acidities (calculated, gas phase, 298.15 K, ±2 kJ/mol)

CS(=O)(=O)C1CC=CCC1

| ion formed | atom | deprotonation enthalpy (kJ/mol) |
| --- | --- | --- |
| [CH2-]S(=O)(=O)C1CC=CCC1 | C | 1526.3 |
| CS(=O)(=O)[C-]1CC=CCC1 | C | 1542.3 |

CS(=O)(=O)C1CCC=CC1c1ccc(C#N)cc1

| ion formed | atom | deprotonation enthalpy (kJ/mol) |
| --- | --- | --- |
| CS(=O)(=O)[C-]1CCC=CC1c1ccc(C#N)cc1 | C | 1492.2 |
| [CH2-]S(=O)(=O)C1CCC=CC1c1ccc(C#N)cc1 | C | 1500.5 |

CS(=O)C1C=CCCC1

| ion formed | atom | deprotonation enthalpy (kJ/mol) |
| --- | --- | --- |
| CS(=O)[C-]1C=CCCC1 | C | 1526.1 |
| [CH2-]S(=O)C1C=CCCC1 | C | 1562.6 |

CS(=O)C1C=CCCC1CC#N

| ion formed | atom | deprotonation enthalpy (kJ/mol) |
| --- | --- | --- |
| CS(=O)[C-]1C=CCCC1CC#N | C | 1481.7 |
| CS(=O)C1C=CCCC1[CH-]C#N | C | 1514.9 |
| [CH2-]S(=O)C1C=CCCC1CC#N | C | 1523.4 |

CS(=O)C1C=CCCC1CCO

| ion formed | atom | deprotonation enthalpy (kJ/mol) |
| --- | --- | --- |
| CS(=O)[C-]1C=CCCC1CCO | C | 1506.3 |
| CS(=O)C1C=CCCC1CC[O-] | O | 1522.3 |
| [CH2-]S(=O)C1C=CCCC1CCO | C | 1543.3 |

CS(=O)C1C=CCCC1CF

| ion formed | atom | deprotonation enthalpy (kJ/mol) |
| --- | --- | --- |
| CS(=O)[C-]1C=CCCC1CF | C | 1492.4 |
| [CH2-]S(=O)C1C=CCCC1CF | C | 1542.7 |

CS(=O)C1C=CCCC1c1ccc(N)cc1

| ion formed | atom | deprotonation enthalpy (kJ/mol) |
| --- | --- | --- |
| CS(=O)C1C=CCCC1c1ccc([NH-])cc1 | N | 1496.9 |
| CS(=O)[C-]1C=CCCC1c1ccc(N)cc1 | C | 1503.2 |
| [CH2-]S(=O)C1C=CCCC1c1ccc(N)cc1 | C | 1559.8 |

C[Si](C)(C)C1C=CCCC1C=O

| ion formed | atom | deprotonation enthalpy (kJ/mol) |
| --- | --- | --- |
| C[Si](C)(C)C1C=CCC[C-]1C=O | C | 1489.9 |